Bond dissociation enthalpy by substituent (calculated, isolated molecules, 298.15 K, ±0.019 eV):

substituent	molecule	product	bond dissociation enthalpy (eV)
methyl	CC1CCOC1=O	C[C]1CCOC1=O + [H]	3.950
methylthio	CSC1CCOC1=O	CS[C]1CCOC1=O + [H]	3.699
2-hydroxyethyl	O=C1OCCC1CCO	O=C1OCC[C]1CCO + [H]	3.926
4-methoxyphenyl	COc1ccc(C2CCOC2=O)cc1	COc1ccc([C]2CCOC2=O)cc1 + [H]	3.492
bromo	O=C1OCCC1Br	O=C1OCC[C]1Br + [H]	4.015